Conformers of C[Si](C)(C)CC(=O)OCCF, calculated (gas phase, atoms numbered as in the SMILES, hydrogens last, ±0.4 kJ/mol)

{"conformer": "1", "shape": "C1-Si2-C5-C6 175°; Si2-C5-C6-O7 83°; C5-C6-O8-C9 174°; C6-O8-C9-C10 -177°; O8-C9-C10-F11 68°", "relative_energy_kj_per_mol": 0.00}
{"conformer": "2", "shape": "C1-Si2-C5-C6 -53°; Si2-C5-C6-O7 90°; C5-C6-O8-C9 172°; C6-O8-C9-C10 -110°; O8-C9-C10-F11 66°", "relative_energy_kj_per_mol": 0.94}
{"conformer": "3", "shape": "C1-Si2-C5-C6 180°; Si2-C5-C6-O7 84°; C5-C6-O8-C9 178°; C6-O8-C9-C10 -83°; O8-C9-C10-F11 -175°", "relative_energy_kj_per_mol": 3.63}
{"conformer": "4", "shape": "C1-Si2-C5-C6 169°; Si2-C5-C6-O7 79°; C5-C6-O8-C9 174°; C6-O8-C9-C10 84°; O8-C9-C10-F11 174°", "relative_energy_kj_per_mol": 3.72}
{"conformer": "5", "shape": "C1-Si2-C5-C6 177°; Si2-C5-C6-O7 84°; C5-C6-O8-C9 176°; C6-O8-C9-C10 84°; O8-C9-C10-F11 173°", "relative_energy_kj_per_mol": 3.81}